Distorted molecules, computed forces (kcal/mol/Å, ±0.2) and positions (Å). Atoms in the order of the SMILES, hydrogens last

# O=[N+]([O-])C/C=C\OC(F)(F)F

Energy above the relaxed shape: 14.8 kcal/mol

atom Fx Fy Fz x y z
O1 15.6 -13.0 1.2 3.166 -1.063 0.790
N2 6.5 -4.1 -9.2 2.302 -0.481 1.406
O3 5.6 -12.4 38.9 2.077 -0.516 2.586
C4 -12.6 60.5 -91.1 1.459 0.393 0.668
C5 -8.6 -3.2 15.9 0.044 0.348 1.032
C6 -45.9 -15.8 -11.3 -0.965 0.214 0.204
O7 -2.8 17.7 11.3 -0.724 0.058 -1.159
C8 37.5 -101.9 -30.7 -1.842 -0.156 -1.864
F9 15.3 1.5 -12.4 -1.509 -0.314 -3.129
F10 -52.6 56.0 24.9 -2.744 0.711 -1.833
F11 -2.3 26.4 2.9 -2.365 -1.385 -1.491
H12 4.7 -19.6 3.0 1.791 1.446 0.837
H13 0.1 -1.8 42.2 1.588 0.232 -0.462
H14 -4.3 -0.8 18.1 -0.198 0.493 2.053
H15 43.8 10.5 -3.8 -2.066 0.101 0.484

# C=CC/N=C/C=C\C(F)(F)F

Energy above the relaxed shape: 237.5 kcal/mol

atom Fx Fy Fz x y z
C1 119.4 -57.0 18.2 -1.968 1.999 2.397
C2 -220.1 63.8 -12.1 -0.485 1.371 2.443
C3 110.9 129.2 207.6 -0.274 0.010 1.897
N4 124.5 -28.7 -253.6 0.680 0.089 1.087
C5 355.1 256.0 295.2 0.441 -0.390 -0.253
C6 46.9 -28.9 -258.1 1.501 -0.299 -0.980
C7 168.3 43.6 116.8 1.293 -0.694 -2.416
C8 -85.9 -16.7 -34.7 0.269 -1.479 -2.885
F9 9.7 35.7 -34.5 -0.077 -2.590 -2.120
F10 -12.5 -31.6 1.6 -0.805 -0.598 -2.875
F11 -5.8 -20.8 12.4 0.439 -1.801 -4.172
H12 34.8 79.0 9.1 -2.767 1.069 2.224
H13 -17.6 -92.5 -22.8 -1.974 3.222 2.740
H14 56.0 24.5 10.1 0.154 2.109 2.742
H15 15.8 -6.8 21.5 0.126 -0.515 2.765
H16 -255.5 -136.8 -53.2 -1.042 -0.436 1.874
H17 -407.4 -220.2 -76.6 -0.277 -0.779 -0.345
H18 16.5 21.7 60.8 2.409 0.198 -1.220
H19 -53.2 -13.4 -7.7 2.332 -0.570 -2.895

# COc1cc(F)[nH]n1

Energy above the relaxed shape: 5.9 kcal/mol

atom Fx Fy Fz x y z
C1 -51.6 2.1 134.7 1.753 -0.869 -1.420
O2 7.8 -1.3 -15.6 0.573 -0.022 -1.448
C3 8.7 -5.8 -1.9 -0.098 0.150 -0.303
C4 -0.3 0.0 -0.1 -1.255 0.959 -0.189
C5 0.5 -0.1 -0.2 -1.570 0.818 1.132
F6 0.3 -0.2 -0.3 -2.555 1.338 1.841
N7 -0.5 0.3 0.8 -0.680 0.007 1.721
N8 0.8 -0.6 -0.7 0.260 -0.425 0.831
H9 -5.7 -7.8 -21.7 2.435 -0.446 -0.638
H10 30.0 -1.0 -78.7 2.144 -0.908 -2.337
H11 9.9 14.2 -16.0 1.433 -1.858 -1.003
H12 0.0 0.0 0.0 -1.757 1.534 -0.943
H13 0.0 0.1 -0.1 -0.646 -0.283 2.678

# C#CCOC(=S)Cc1cccs1

Energy above the relaxed shape: 11.0 kcal/mol

atom Fx Fy Fz x y z
C1 173.6 23.9 186.8 -4.389 -0.253 -1.040
C2 -106.0 -14.6 -113.8 -3.513 -0.134 -0.104
C3 -0.2 -0.3 0.0 -2.550 0.022 0.976
O4 -0.6 -0.1 -0.7 -1.335 -0.632 0.580
C5 1.1 0.0 0.5 -0.309 -0.574 1.426
S6 -0.2 -0.1 -0.1 -0.320 0.125 2.895
C7 0.4 -0.2 0.7 0.895 -1.232 0.796
C8 -0.7 0.0 -0.4 1.548 -0.323 -0.203
C9 0.6 0.3 0.1 2.691 0.406 -0.026
C10 -0.1 0.0 0.2 3.031 1.190 -1.162
C11 0.1 0.2 -0.1 2.133 1.041 -2.180
S12 0.1 -0.1 0.0 0.875 -0.042 -1.762
H13 -67.4 -9.3 -72.9 -5.050 -0.344 -1.756
H14 0.1 0.6 -0.2 -2.341 1.072 1.175
H15 -0.3 -0.2 0.2 -2.911 -0.428 1.900
H16 0.0 0.1 0.0 0.573 -2.160 0.322
H17 -0.4 0.0 -0.4 1.611 -1.462 1.581
H18 0.0 -0.1 0.1 3.264 0.379 0.889
H19 0.0 0.0 -0.1 3.897 1.830 -1.220
H20 -0.1 0.0 -0.1 2.143 1.510 -3.148

# C=C[C@@H](C#CC)N/C=C/C1CCC1

Energy above the relaxed shape: 7.4 kcal/mol

atom Fx Fy Fz x y z
C1 0.1 0.2 -0.1 -0.730 3.739 -2.578
C2 -0.2 0.3 0.6 -0.210 2.522 -2.710
C3 0.0 0.3 -0.2 -0.068 1.512 -1.601
C4 0.1 0.1 0.6 -0.518 2.020 -0.295
C5 -0.1 0.1 -0.1 -0.900 2.406 0.782
C6 0.4 -0.5 -0.3 -1.354 2.862 2.093
N7 -0.4 -0.9 0.3 -0.746 0.292 -2.015
C8 0.5 0.7 0.2 -0.596 -0.864 -1.250
C9 0.1 0.4 -1.7 0.287 -1.078 -0.267
C10 13.4 7.0 -19.5 0.430 -2.387 0.422
C11 -111.6 -24.1 55.8 0.495 -2.405 1.923
C12 24.6 -7.0 -4.4 1.465 -3.542 1.923
C13 11.4 -8.9 -14.7 1.826 -3.057 0.504
H14 0.0 0.0 -0.2 -1.087 4.092 -1.620
H15 0.0 -0.3 0.2 -0.799 4.407 -3.424
H16 0.2 -0.2 -0.3 0.143 2.173 -3.672
H17 0.1 -0.1 -0.1 0.993 1.258 -1.517
H18 0.1 0.0 0.0 -2.220 2.289 2.419
H19 -0.1 0.2 0.1 -1.633 3.913 2.063
H20 -0.3 0.1 0.0 -0.566 2.739 2.835
H21 0.2 0.1 0.1 -1.700 0.463 -2.295
H22 -0.4 -0.4 -0.2 -1.259 -1.664 -1.556
H23 -0.1 -0.3 0.0 0.936 -0.278 0.073
H24 -0.9 -0.2 4.0 -0.292 -3.103 0.024
H25 46.9 11.9 -22.6 -0.553 -2.632 2.456
H26 17.0 20.3 3.7 0.815 -1.504 2.378
H27 -3.2 3.0 0.7 1.001 -4.527 1.897
H28 1.5 -1.2 -0.7 2.245 -3.537 2.680
H29 -0.6 -0.2 0.2 2.608 -2.297 0.536
H30 1.5 -0.5 -1.0 2.079 -3.796 -0.254

# N#CC/C=C/[C@@H]1C[C@@H]1Br

Energy above the relaxed shape: 182.1 kcal/mol

atom Fx Fy Fz x y z
N1 38.8 32.4 232.6 -1.414 0.080 -4.360
C2 -23.3 -179.7 -573.8 -1.242 0.322 -3.073
C3 -170.2 133.4 315.3 -1.321 0.861 -1.995
C4 164.3 -58.9 97.8 -0.255 0.819 -1.127
C5 -61.2 1.2 52.5 -0.130 0.043 -0.002
C6 56.1 202.7 -232.5 1.042 -0.227 0.912
C7 155.1 -197.9 148.9 1.120 -1.393 1.485
C8 -169.2 -114.5 -54.8 1.220 -0.072 2.325
Br9 -11.9 9.0 8.0 -0.382 0.103 3.372
H10 65.9 24.6 -29.1 -2.407 0.356 -1.399
H11 -6.2 11.5 -18.6 -1.666 1.890 -1.977
H12 -51.2 0.7 11.1 0.818 1.095 -1.519
H13 26.7 29.9 -53.1 -1.021 -0.463 0.633
H14 -59.3 -34.6 59.4 2.074 0.236 0.158
H15 -36.9 -2.4 3.1 0.359 -2.073 1.722
H16 -56.0 55.7 -36.3 2.136 -2.142 1.716
H17 138.5 86.8 69.6 1.833 0.509 2.730

# CCCSC(=O)Cc1ccc(C)cc1

Energy above the relaxed shape: 200.4 kcal/mol

atom Fx Fy Fz x y z
C1 115.1 46.1 -43.2 0.018 0.219 -2.587
C2 -101.2 -74.8 153.2 -0.673 1.496 -3.139
C3 -175.6 -43.8 -111.1 -0.408 2.873 -2.184
S4 74.4 -23.9 21.7 -1.109 2.833 -0.592
C5 49.5 20.1 -60.5 0.637 2.191 0.142
O6 -125.1 -13.4 90.8 1.714 2.261 -0.579
C7 9.3 151.5 -26.5 0.508 1.633 1.627
C8 200.4 134.4 -29.0 0.216 0.217 1.565
C9 29.3 -205.0 24.3 1.349 -0.397 1.237
C10 99.8 161.6 -70.0 1.204 -2.027 1.456
C11 -141.8 38.3 55.2 0.006 -2.477 1.532
C12 234.3 -8.5 39.6 -0.308 -3.877 1.675
C13 -91.5 -92.3 1.5 -1.060 -1.518 1.856
C14 -151.6 -125.1 25.1 -0.937 -0.159 1.904
H15 -42.4 -33.4 18.5 1.162 0.569 -2.742
H16 -12.0 -0.2 -24.3 -0.040 -0.711 -3.126
H17 -12.6 18.5 27.3 -0.073 -0.141 -1.590
H18 8.4 11.3 -49.4 -0.543 1.652 -4.146
H19 32.6 46.0 -35.4 -1.762 1.062 -2.835
H20 37.6 0.7 41.8 -1.111 3.465 -2.913
H21 125.1 37.4 2.2 0.515 2.855 -2.502
H22 40.3 -7.4 -22.5 -0.397 2.154 2.143
H23 -49.1 -49.5 7.4 1.535 2.172 1.957
H24 -22.8 18.1 3.9 2.387 -0.124 1.012
H25 21.1 -17.7 5.6 2.019 -2.589 1.090
H26 -166.9 -55.4 -31.6 -1.136 -4.225 1.406
H27 -21.2 -1.9 33.0 0.416 -4.316 0.879
H28 -35.5 2.1 -48.1 0.153 -4.196 2.718
H29 81.8 47.1 -8.9 -2.221 -2.105 2.017
H30 -9.5 19.0 9.6 -1.804 0.431 2.022

# O=C(O)C[C@@H](O)CCl

Energy above the relaxed shape: 63.6 kcal/mol

atom Fx Fy Fz x y z
O1 16.6 -134.7 -24.4 -0.698 1.964 -1.166
C2 -104.6 233.4 -110.2 -0.719 0.648 -1.381
O3 15.8 24.0 14.1 -1.372 0.207 -2.514
C4 196.1 -158.1 25.1 -0.522 -0.270 -0.446
C5 -134.8 -61.7 114.3 0.644 0.104 0.488
O6 29.1 -12.6 12.9 0.092 1.084 1.358
C7 75.5 67.0 -57.3 1.012 -1.071 1.487
Cl8 -83.0 -44.8 44.0 -0.199 -1.749 2.321
H9 14.8 -16.3 11.5 -1.747 1.009 -2.953
H10 -88.1 -20.7 53.6 -1.273 -0.661 0.062
H11 -25.6 56.2 8.5 -0.096 -1.327 -0.923
H12 96.6 38.6 -59.6 1.488 0.343 0.058
H13 -14.5 37.4 -17.0 -0.078 1.789 0.768
H14 3.3 14.3 0.7 1.705 -0.670 2.214
H15 2.9 -22.0 -16.2 1.621 -1.776 0.974